**Computed reaction enthalpies from bond strengths (isolated molecules, 298.15 K, bond dissociation enthalpies in kcal/mol, machine-learned potential, ±0.5 kcal/mol)**

CCOC(=O)CC + hydrogen peroxide, OO -> propionic acid, CCC(=O)O + CCOO; broken C-O in CCOC(=O)CC 100.1, O-O in hydrogen peroxide, OO 50.1; formed C-O in propionic acid, CCC(=O)O 109.4, O-O in CCOO 44.1; ΔH 150.2 - 153.5 = -3.3 kcal/mol